# Bond lengths and angles, computed (isolated molecules, atoms numbered as in the SMILES, hydrogens last)

## CC/C=C\C=N\c1ccc([N+](=O)[O-])cc1

bond,length (Å)
C1-C2,1.528
C2-C3,1.495
C3=C4,1.343
C4-C5,1.451
C5=N6,1.281
N6-C7,1.404
C7:C8,1.398
C8:C9,1.387
C9:C10,1.386
C10-N11,1.465
N11=O12,1.223
N11-O13,1.223
C10:C14,1.388
C14:C15,1.384
C15:C7,1.398
C1-H16,1.089
C1-H17,1.088
C1-H18,1.090
C2-H19,1.093
C2-H20,1.088
C3-H21,1.085
C4-H22,1.082
C5-H23,1.092
C8-H24,1.081
C9-H25,1.079
C14-H26,1.078
C15-H27,1.080

angle,value (degrees)
C1-C2-C3,111.3
C2-C3-C4,128.1
C3-C4-C5,125.2
C4-C5-N6,120.3
C5-N6-C7,117.9
N6-C7-C8,122.3
N6-C7-C15,118.0
C8-C7-C15,119.7
C7-C8-C9,120.3
C8-C9-C10,118.7
C9-C10-N11,118.9
C9-C10-C14,122.2
N11-C10-C14,119.0
C10-N11-O12,117.7

## OB(O)[C@]1(/N=N/c2ccccc2)CCO1

bond,length (Å)
O1-B2,1.350
B2-O3,1.351
B2-C4,1.606
C4-N5,1.455
N5=N6,1.248
N6-C7,1.427
C7:C8,1.395
C8:C9,1.386
C9:C10,1.395
C10:C11,1.389
C11:C12,1.390
C4-C13,1.550
C13-C14,1.531
C14-O15,1.447
O15-C4,1.442
C12:C7,1.390
O1-H16,0.965
O3-H17,0.963
C8-H18,1.080
C9-H19,1.081
C10-H20,1.081
C11-H21,1.080
C12-H22,1.081
C13-H23,1.086
C13-H24,1.086
C14-H25,1.089
C14-H26,1.088

angle,value (degrees)
O1-B2-O3,120.5
O1-B2-C4,121.5
O3-B2-C4,118.0
B2-C4-N5,112.9
B2-C4-C13,116.6
B2-C4-O15,111.4
N5-C4-C13,113.0
N5-C4-O15,109.7
C13-C4-O15,91.1
C4-N5-N6,111.7
N5-N6-C7,115.0
N6-C7-C8,123.7
N6-C7-C12,115.6
C8-C7-C12,120.8